A distorted molecule: computed positions (Å), displacements from the relaxed shape (Å), forces (meV/Å, ±9) and work on the way back, half of force times distance (meV); atoms in the order of the SMILES, hydrogens last

C=C[C@@H](N/C=C\c1cccs1)C(N)=O

C1: at (-1.725, 0.933, 1.819); moved by (-0.080, 0.054, -0.038); force (12142, -825, -3681); work (438)
C2: at (-0.481, 1.675, 2.099); moved by (0.067, 0.080, 0.004); force (-4842, -3627, -891); work (309)
C3: at (0.855, 1.252, 1.537); moved by (0.047, -0.028, 0.021); force (-2783, 1304, -1732); work (102)
N4: at (0.747, 0.233, 0.454); moved by (-0.055, -0.027, -0.029); force (99, 2617, -553); work (30)
C5: at (0.968, -1.075, 0.784); moved by (0.094, -0.009, -0.110); force (1209, 4157, 5555); work (267)
C6: at (0.385, -2.050, 0.233); moved by (0.013, 0.081, -0.011); force (-658, -8218, -1400); work (329)
C7: at (-0.229, -2.171, -1.044); moved by (0.160, -0.092, -0.050); force (-3270, 1513, -2020); work (281)
C8: at (-0.399, -1.147, -2.093); moved by (-0.038, 0.025, -0.064); force (5539, -842, 7098); work (343)
C9: at (-1.259, -1.517, -2.993); moved by (0.020, -0.037, 0.075); force (-913, 3522, -4369); work (238)
C10: at (-1.989, -2.530, -2.795); moved by (0.003, 0.086, 0.023); force (-3941, -7410, 1729); work (305)
S11: at (-1.630, -3.400, -1.318); moved by (-0.075, -0.088, -0.001); force (2382, 2101, -233); work (182)
C12: at (1.447, 2.627, 1.088); moved by (-0.037, 0.050, 0.035); force (-219, -6029, -2015); work (182)
N13: at (2.062, 2.304, -0.106); moved by (-0.101, -0.182, 0.006); force (1315, 18709, 6136); work (1751)
O14: at (1.282, 3.608, 1.732); moved by (-0.133, 0.017, 0.012); force (907, 1919, -179); work (45)
H15: at (-1.540, -0.041, 1.252); moved by (0.097, -0.039, 0.023); force (-796, 1483, 824); work (58)
H16: at (-2.488, 1.093, 2.330); moved by (0.101, -0.068, 0.031); force (-6862, 1647, 3905); work (342)
H17: at (-0.538, 2.584, 2.663); moved by (0.040, 0.115, -0.069); force (139, 133, 285); work (-1)
H18: at (1.507, 0.882, 2.250); moved by (0.055, -0.038, -0.074); force (1173, -847, 1641); work (12)
H19: at (0.031, 0.459, -0.297); moved by (-0.037, 0.047, -0.098); force (1140, -628, 1622); work (115)
H20: at (1.353, -1.201, 1.893); moved by (-0.066, 0.015, 0.076); force (-367, 201, -2563); work (84)
H21: at (0.570, -3.092, 0.736); moved by (0.045, 0.007, 0.039); force (-389, 2019, -862); work (18)
H22: at (0.300, -0.290, -2.001); moved by (-0.034, 0.057, 0.078); force (-764, -620, -824); work (37)
H23: at (-1.496, -0.945, -3.816); moved by (-0.100, -0.055, 0.149); force (-67, 1317, -1940); work (177)
H24: at (-2.671, -3.134, -3.413); moved by (0.073, -0.055, 0.020); force (305, 1108, -30); work (20)
H25: at (2.713, 3.357, -0.331); moved by (-0.003, 0.085, 0.070); force (-2345, -4510, 23); work (187)
H26: at (2.210, 1.593, -0.550); moved by (-0.065, 0.004, -0.004); force (1867, -10194, -5527); work (70)

Sum of the work: 5922 meV. Energy above the relaxed shape: 6070 meV